Dissociation curves of O=C([SiH3])[C@@H]1CO1 and CNC(C)=O, Si···O, calculated (gas phase, molecules kept rigid in the shapes that they have in contact, zero with the same shapes far apart, machine-learned potential, ±0.4 kJ/mol)

distance (Å): interaction energy (kJ/mol)
2.63: -25.4
2.83: -36.8
3.03: -39.6
3.23: -38.0
3.43: -34.4
3.73: -28.2
4.03: -22.5
4.53: -15.2
5.03: -10.5
6.03: -5.4
7.03: -3.0
9.03: -1.3